Effects of one substituent, calculated (gas phase, 298.15 K, machine-learned potential, ±0.5 kcal/mol)

**Bond dissociation enthalpy**

substituent	molecule	product	bond dissociation enthalpy (kcal/mol)
bromo	NC(Br)C(=O)OCC=O	[NH2] + O=CCOC(=O)[CH]Br	85.5
methylthio	CSC(N)C(=O)OCC=O	CS[CH]C(=O)OCC=O + [NH2]	74.0
mercapto	NC(S)C(=O)OCC=O	[NH2] + O=CCOC(=O)[CH]S	71.9
trifluoromethyl	NC(C(=O)OCC=O)C(F)(F)F	[NH2] + O=CCOC(=O)[CH]C(F)(F)F	86.2
benzyl	NC(Cc1ccccc1)C(=O)OCC=O	[NH2] + O=CCOC(=O)[CH]Cc1ccccc1	81.9
carbamoyl	NC(=O)C(N)C(=O)OCC=O	NC(=O)[CH]C(=O)OCC=O + [NH2]	80.3
methylsulfonyl	CS(=O)(=O)C(N)C(=O)OCC=O	CS(=O)(=O)[CH]C(=O)OCC=O + [NH2]	87.0
acetamido	CC(=O)NC(N)C(=O)OCC=O	CC(=O)N[CH]C(=O)OCC=O + [NH2]	72.1

substituent	molecule	product	bond dissociation enthalpy (kcal/mol)
H	OCN1CCNCC1	OCN1C[CH]NCC1 + [H]	92.9
cyano	N#CN1CCN(CO)CC1	N#CN1[CH]CN(CO)CC1 + [H]	95.9
amino	NN1CCN(CO)CC1	NN1[CH]CN(CO)CC1 + [H]	95.2
hydroxymethyl	OCN1CCN(CO)CC1	OCN1[CH]CN(CO)CC1 + [H]	93.5
formyl	O=CN1CCN(CO)CC1	O=CN1[CH]CN(CO)CC1 + [H]	94.4
dimethylamino	CN(C)N1CCN(CO)CC1	CN(C)N1[CH]CN(CO)CC1 + [H]	93.2
phenyl	OCN1CCN(c2ccccc2)CC1	OCN1C[CH]N(c2ccccc2)CC1 + [H]	91.5
benzyl	OCN1CCN(Cc2ccccc2)CC1	OCN1C[CH]N(Cc2ccccc2)CC1 + [H]	95.2

**Proton affinity**

substituent	molecule	product	proton affinity (kcal/mol)
ethyl	CCCPS	CCC[PH2+]S	207.9
dihydroxyboryl	OB(O)CPS	OB(O)C[PH2+]S	211.8
amino	NCPS	NC[PH2+]S	207.5
H	CPS	C[PH2+]S	204.8
propynyl	CC#CCPS	CC#CC[PH2+]S	206.5
allyl	C=CCCPS	C=CCC[PH2+]S	209.7